**Computed enthalpies of isomers (isolated molecules, 298.15 K)**

**C14H15NS (±1.1 kJ/mol)**

| isomer | ΔH relative to the lowest isomer listed (kJ/mol) |
| --- | --- |
| C#CC/C=C/S[C@H](C=C)c1ccc(N)cc1 | 0 |
| C#CC/C=C\S[C@H](C=C)c1ccc(N)cc1 | 0 |

**C8H13BF2N4O4 (±1.2 kJ/mol)**

| isomer | ΔH relative to the lowest isomer listed (kJ/mol) |
| --- | --- |
| CC(C)c1nc(N(N)B(O)O/C=N/O)c(C(F)F)o1 | 0 |
| CC(C)c1nc(N(N)B(O)O/C=N\O)c(C(F)F)o1 | 11 |

**C11H13BrO3 (±3 kJ/mol)**

| isomer | ΔH relative to the lowest isomer listed (kJ/mol) |
| --- | --- |
| COc1ccc([C@H](Br)CCC(=O)O)cc1 | 0 |
| O=C(O)C[C@H](Br)CCOc1ccccc1 | 2 |
| CC(=O)O[C@H](Br)CCOc1ccccc1 | 34 |
| C[C@H](COc1ccccc1)OC(=O)CBr | 51 |